## Deprotonation enthalpies, calculated (isolated molecules, 298.15 K, ±2 kJ/mol)

### COCC(CC=O)c1ccc(OC)cc1

ion formed,atom,deprotonation enthalpy (kJ/mol)
COCC([CH-]C=O)c1ccc(OC)cc1,C,1496.6

### C#CCc1cnco1

ion formed,atom,deprotonation enthalpy (kJ/mol)
[C-]#CCc1cnco1,C,1554.9